Geometry (computed, gas phase, Å, at the energy minimum)

N#CC[C@H]1C=C[C@@H](c2ccc(Cl)cc2)C=C1, C14H12ClN

28
C14H12ClN
H 0.916 -0.183 2.303
H 2.029 -0.679 -2.534
H 0.124 -1.847 -1.660
C 1.183 -0.300 1.260
H -1.758 -2.657 1.480
C 2.689 0.269 -0.651
H 3.703 -0.148 -0.678
C 1.790 -0.597 -1.480
C -3.829 -0.082 0.803
H 3.526 2.277 -0.690
H 0.389 -2.219 0.853
C 2.240 0.351 0.777
C -1.155 -0.810 0.571
H -3.259 1.776 -0.105
C -3.422 -1.330 1.252
H 3.209 1.605 -2.287
Cl -5.494 0.373 0.950
C -2.082 -1.684 1.131
H -0.886 1.134 -0.313
N 0.518 2.918 -1.335
C 0.733 -1.247 -0.995
C 1.541 2.381 -1.311
H -4.141 -2.007 1.688
H 2.821 0.987 1.435
C 2.823 1.677 -1.270
C -2.923 0.808 0.239
C -1.590 0.439 0.125
C 0.305 -1.205 0.444

Rotational constants (GHz): 1.040, 0.248, 0.216

N#CC[C@H]1C=C[C@@H](c2ccc(N)cc2)C=C1, C14H14N2

30
C14H14N2
C 0.714 3.450 0.410
H 0.725 4.519 0.236
C 1.375 1.540 1.705
H -0.494 3.040 -1.307
C -2.041 -1.709 -0.523
H -1.483 -4.306 0.167
C -0.740 0.317 -1.220
C 0.006 1.233 -0.267
H 0.760 -2.607 -2.372
C -0.633 -3.766 -0.250
H 2.278 3.375 3.274
C 0.689 0.710 0.832
C 0.196 -0.654 -1.881
C -1.124 -2.669 -1.218
C 0.029 2.610 -0.461
H -1.167 0.961 -1.998
H 1.806 4.700 2.393
C -1.870 -0.387 -0.526
H -1.694 -3.208 -1.984
N 0.767 -2.776 1.729
H 1.903 1.113 2.548
H 0.687 -0.357 1.012
H -2.570 0.243 0.008
H 1.061 -0.226 -2.372
C 0.151 -3.220 0.858
N 2.140 3.752 2.351
C 1.395 2.923 1.506
H -2.882 -2.137 0.011
H -0.012 -4.487 -0.784
C 0.030 -1.976 -1.878

Rotational constants (GHz): 1.086, 0.322, 0.274

N#CC[C@H]1C=C[C@@H](c2ccco2)C=C1, C12H11NO

25
C12H11NO
H 1.039 1.908 0.044
H 2.678 1.965 -0.611
H -2.306 -2.705 1.721
C 1.353 0.560 -1.617
C 1.058 -1.450 -0.172
C -1.895 -1.724 1.883
N 0.986 3.949 -2.363
C -0.105 0.426 -1.938
H 1.480 -2.231 0.449
C -0.907 -0.450 -1.337
H 2.930 -0.647 -0.643
H -1.960 -0.479 -1.585
C 1.269 3.051 -1.692
C -1.052 -1.066 1.048
C 1.857 -0.573 -0.775
C -0.441 -1.408 -0.275
C 1.623 1.889 -0.877
H -0.509 1.107 -2.677
H 1.922 0.593 -2.551
H -2.731 -1.038 3.864
C -1.390 0.260 2.755
H -1.241 1.177 3.293
H -0.809 -2.411 -0.513
O -0.732 0.152 1.569
C -2.117 -0.855 3.001

Rotational constants (GHz): 1.325, 0.439, 0.386

N#CC[C@H]1C=C[C@H](c2ccco2)C=C1, C12H11NO

25
C12H11NO
C 2.851 -1.707 0.717
N 4.024 -3.213 -1.074
H 0.916 -2.542 0.382
H 0.379 2.047 0.050
H 0.405 0.676 -2.100
H 0.780 -1.186 2.516
C -0.104 1.064 0.014
H 1.560 -1.409 -1.784
C -3.601 2.123 -0.671
C 0.513 0.267 -1.103
H -4.402 0.039 -0.718
C 0.071 0.395 1.350
C -1.544 1.352 -0.260
H 3.332 -0.729 0.734
C 0.705 -0.763 1.520
H -4.443 2.766 -0.855
O -2.379 0.281 -0.359
H -0.372 0.898 2.201
H -1.830 3.499 -0.417
C -2.239 2.504 -0.442
C 1.347 -1.536 0.410
C -3.623 0.771 -0.609
C 3.522 -2.546 -0.274
H 2.984 -2.161 1.700
C 1.147 -0.890 -0.928

Rotational constants (GHz): 2.272, 0.317, 0.307

N#CCC1C=CCC=C1, C8H9N

18
C8H9N
N -3.951 0.107 0.373
H 2.683 -0.929 -0.990
C 1.838 -0.486 -0.479
H 2.880 0.821 0.841
C -0.330 0.694 0.901
C -2.965 -0.196 -0.151
H 0.616 -2.133 -0.888
H -0.857 -1.359 1.023
H -1.454 0.151 -1.547
C 0.819 1.366 0.841
H -1.174 1.120 1.431
C -0.548 -0.642 0.255
H -1.828 -1.546 -1.253
C 0.688 -1.158 -0.421
C -1.698 -0.576 -0.773
H 0.893 2.329 1.328
C 2.041 0.861 0.139
H 2.348 1.576 -0.630

Rotational constants (GHz): 3.988, 1.024, 0.860

N#Cc1ccc([C@H]2C=C[C@@H](C(=O)O)C=C2)cc1, C14H11NO2

28
C14H11NO2
C 2.498 0.764 0.202
C 2.449 0.070 1.528
C -2.117 1.346 -0.892
H 1.103 -0.051 3.283
N -4.599 -1.967 -3.374
C -1.639 -1.295 -1.617
H 1.559 1.877 -1.297
C -0.927 0.730 -0.511
H -0.784 1.082 2.301
C 2.592 -1.432 1.357
C 0.122 0.947 1.722
C 1.458 1.403 -0.328
C -0.696 -0.597 -0.880
H 3.079 -2.960 2.314
C -3.808 -1.387 -2.757
H 0.229 -1.082 -0.594
H -3.992 1.135 -1.925
H 3.435 0.721 -0.338
C -3.070 0.656 -1.629
O 3.074 -2.008 2.476
C 0.106 1.479 0.316
C 1.162 0.321 2.269
H -0.212 2.526 0.347
H 3.285 0.391 2.156
H -2.300 2.375 -0.611
O 2.285 -2.059 0.379
H -1.461 -2.320 -1.904
C -2.830 -0.668 -1.993

Rotational constants (GHz): 1.004, 0.253, 0.222